# Computed electron affinities of radicals (isolated molecules, 298.15 K, ±2 kJ/mol)

radical: anion; electron affinity (kJ/mol)
- C#CCC([CH]C=O)CCl: C#CCC([CH-]C=O)CCl; 227
- [C]#CCC(CCl)CC=O: [C-]#CCC(CCl)CC=O; 323